**Reaction enthalpies from bond strengths, computed (isolated molecules, 298.15 K, bond dissociation enthalpies in kJ/mol, machine-learned potential, ±2 kJ/mol)**

ClCC1C2C=CC21 + ClCl -> ClCCl + ClC1C2C=CC12
Broken: C-C in ClCC1C2C=CC21 399, Cl-Cl in ClCl 242
Formed: C-Cl in ClCCl 330, C-Cl in ClC1C2C=CC12 379
ΔH = 641 - 709 = -68 kJ/mol